## Calculated bond lengths and angles (gas phase, atoms numbered as in the SMILES, hydrogens last)

### COC(=O)[C@@H]1C(=O)NC(=O)[C@H]1O

| bond | length (Å) |
| --- | --- |
| C1-O2 | 1.436 |
| O2-C3 | 1.330 |
| C3=O4 | 1.204 |
| C3-C5 | 1.510 |
| C5-C6 | 1.531 |
| C6=O7 | 1.199 |
| C6-N8 | 1.387 |
| N8-C9 | 1.380 |
| C9=O10 | 1.204 |
| C9-C11 | 1.521 |
| C11-O12 | 1.401 |
| C11-C5 | 1.520 |
| C1-H13 | 1.086 |
| C1-H14 | 1.086 |
| C1-H15 | 1.083 |
| C5-H16 | 1.090 |
| N8-H17 | 1.008 |
| C11-H18 | 1.096 |
| O12-H19 | 0.963 |

| angle | value (degrees) |
| --- | --- |
| C1-O2-C3 | 114.5 |
| O2-C3-O4 | 125.0 |
| O2-C3-C5 | 111.3 |
| O4-C3-C5 | 123.7 |
| C3-C5-C6 | 110.4 |
| C3-C5-C11 | 114.4 |
| C6-C5-C11 | 104.1 |
| C5-C6-O7 | 127.6 |
| C5-C6-N8 | 106.8 |
| O7-C6-N8 | 125.5 |
| C6-N8-C9 | 113.9 |
| N8-C9-O10 | 126.9 |
| N8-C9-C11 | 107.1 |
| O10-C9-C11 | 126.0 |

### COC(=O)[C@@H]1C(=O)NC(=O)[C@H]1OC(C)=O

| bond | length (Å) |
| --- | --- |
| C1-O2 | 1.436 |
| O2-C3 | 1.330 |
| C3=O4 | 1.205 |
| C3-C5 | 1.511 |
| C5-C6 | 1.533 |
| C6=O7 | 1.201 |
| C6-N8 | 1.380 |
| N8-C9 | 1.382 |
| C9=O10 | 1.200 |
| C9-C11 | 1.529 |
| C11-O12 | 1.417 |
| O12-C13 | 1.355 |
| C13-C14 | 1.494 |
| C13=O15 | 1.203 |
| C11-C5 | 1.525 |
| C1-H16 | 1.083 |
| C1-H17 | 1.086 |
| C1-H18 | 1.086 |
| C5-H19 | 1.087 |
| N8-H20 | 1.007 |
| C11-H21 | 1.089 |
| C14-H22 | 1.088 |
| C14-H23 | 1.084 |
| C14-H24 | 1.088 |

| angle | value (degrees) |
| --- | --- |
| C1-O2-C3 | 114.4 |
| O2-C3-O4 | 124.9 |
| O2-C3-C5 | 111.3 |
| O4-C3-C5 | 123.8 |
| C3-C5-C6 | 109.7 |
| C3-C5-C11 | 113.3 |
| C6-C5-C11 | 104.1 |
| C5-C6-O7 | 127.0 |
| C5-C6-N8 | 107.3 |
| O7-C6-N8 | 125.8 |
| C6-N8-C9 | 114.9 |
| N8-C9-O10 | 126.5 |
| N8-C9-C11 | 106.3 |
| O10-C9-C11 | 127.1 |

### COC(=O)[C@@H]1C(=O)NC(=O)[C@H]1OC(F)(F)F

| bond | length (Å) |
| --- | --- |
| C1-O2 | 1.437 |
| O2-C3 | 1.327 |
| C3=O4 | 1.204 |
| C3-C5 | 1.512 |
| C5-C6 | 1.531 |
| C6=O7 | 1.199 |
| C6-N8 | 1.383 |
| N8-C9 | 1.384 |
| C9=O10 | 1.197 |
| C9-C11 | 1.528 |
| C11-O12 | 1.419 |
| O12-C13 | 1.346 |
| C13-F14 | 1.341 |
| C13-F15 | 1.315 |
| C13-F16 | 1.331 |
| C11-C5 | 1.525 |
| C1-H17 | 1.086 |
| C1-H18 | 1.086 |
| C1-H19 | 1.083 |
| C5-H20 | 1.089 |
| N8-H21 | 1.008 |
| C11-H22 | 1.092 |

| angle | value (degrees) |
| --- | --- |
| C1-O2-C3 | 114.5 |
| O2-C3-O4 | 125.4 |
| O2-C3-C5 | 111.4 |
| O4-C3-C5 | 123.2 |
| C3-C5-C6 | 110.0 |
| C3-C5-C11 | 113.6 |
| C6-C5-C11 | 104.2 |
| C5-C6-O7 | 127.2 |
| C5-C6-N8 | 107.0 |
| O7-C6-N8 | 125.8 |
| C6-N8-C9 | 115.0 |
| N8-C9-O10 | 126.4 |
| N8-C9-C11 | 106.3 |
| O10-C9-C11 | 127.2 |

### COC(=O)[C@@H]1C(=O)NC(=O)[C@@H]1[S@](C)=O

| bond | length (Å) |
| --- | --- |
| C1-O2 | 1.436 |
| O2-C3 | 1.327 |
| C3=O4 | 1.204 |
| C3-C5 | 1.520 |
| C5-C6 | 1.527 |
| C6=O7 | 1.199 |
| C6-N8 | 1.387 |
| N8-C9 | 1.379 |
| C9=O10 | 1.205 |
| C9-C11 | 1.516 |
| C11-S12 | 1.852 |
| S12-C13 | 1.798 |
| S12=O14 | 1.481 |
| C11-C5 | 1.540 |
| C1-H15 | 1.083 |
| C1-H16 | 1.087 |
| C1-H17 | 1.086 |
| C5-H18 | 1.089 |
| N8-H19 | 1.008 |
| C11-H20 | 1.088 |
| C13-H21 | 1.086 |
| C13-H22 | 1.088 |
| C13-H23 | 1.088 |

| angle | value (degrees) |
| --- | --- |
| C1-O2-C3 | 113.9 |
| O2-C3-O4 | 125.4 |
| O2-C3-C5 | 111.0 |
| O4-C3-C5 | 123.6 |
| C3-C5-C6 | 109.9 |
| C3-C5-C11 | 117.2 |
| C6-C5-C11 | 104.5 |
| C5-C6-O7 | 127.1 |
| C5-C6-N8 | 107.4 |
| O7-C6-N8 | 125.4 |
| C6-N8-C9 | 114.9 |
| N8-C9-O10 | 125.8 |
| N8-C9-C11 | 107.4 |
| O10-C9-C11 | 126.8 |

### COC(=O)[C@@H]1C(=O)NC(=O)[C@H]1[S@](C)=O

| bond | length (Å) |
| --- | --- |
| C1-O2 | 1.436 |
| O2-C3 | 1.328 |
| C3=O4 | 1.206 |
| C3-C5 | 1.510 |
| C5-C6 | 1.532 |
| C6=O7 | 1.200 |
| C6-N8 | 1.383 |
| N8-C9 | 1.382 |
| C9=O10 | 1.201 |
| C9-C11 | 1.521 |
| C11-S12 | 1.825 |
| S12-C13 | 1.798 |
| S12=O14 | 1.482 |
| C11-C5 | 1.518 |
| C1-H15 | 1.086 |
| C1-H16 | 1.086 |
| C1-H17 | 1.083 |
| C5-H18 | 1.095 |
| N8-H19 | 1.007 |
| C11-H20 | 1.091 |
| C13-H21 | 1.087 |
| C13-H22 | 1.089 |
| C13-H23 | 1.088 |

| angle | value (degrees) |
| --- | --- |
| C1-O2-C3 | 114.7 |
| O2-C3-O4 | 124.9 |
| O2-C3-C5 | 111.1 |
| O4-C3-C5 | 124.0 |
| C3-C5-C6 | 111.1 |
| C3-C5-C11 | 113.9 |
| C6-C5-C11 | 104.6 |
| C5-C6-O7 | 127.5 |
| C5-C6-N8 | 106.7 |
| O7-C6-N8 | 125.7 |
| C6-N8-C9 | 115.0 |
| N8-C9-O10 | 126.0 |
| N8-C9-C11 | 106.8 |
| O10-C9-C11 | 127.2 |

### COC(=O)[C@@H]1C(=O)NC(=O)[C@@H]1SC

| bond | length (Å) |
| --- | --- |
| C1-O2 | 1.435 |
| O2-C3 | 1.332 |
| C3=O4 | 1.204 |
| C3-C5 | 1.512 |
| C5-C6 | 1.523 |
| C6=O7 | 1.201 |
| C6-N8 | 1.382 |
| N8-C9 | 1.382 |
| C9=O10 | 1.202 |
| C9-C11 | 1.527 |
| C11-S12 | 1.808 |
| S12-C13 | 1.804 |
| C11-C5 | 1.549 |
| C1-H14 | 1.083 |
| C1-H15 | 1.086 |
| C1-H16 | 1.087 |
| C5-H17 | 1.088 |
| N8-H18 | 1.008 |
| C11-H19 | 1.090 |
| C13-H20 | 1.086 |
| C13-H21 | 1.086 |
| C13-H22 | 1.088 |

| angle | value (degrees) |
| --- | --- |
| C1-O2-C3 | 114.2 |
| O2-C3-O4 | 124.8 |
| O2-C3-C5 | 111.1 |
| O4-C3-C5 | 124.1 |
| C3-C5-C6 | 109.6 |
| C3-C5-C11 | 113.4 |
| C6-C5-C11 | 105.1 |
| C5-C6-O7 | 127.1 |
| C5-C6-N8 | 107.4 |
| O7-C6-N8 | 125.6 |
| C6-N8-C9 | 115.3 |
| N8-C9-O10 | 125.1 |
| N8-C9-C11 | 107.4 |
| O10-C9-C11 | 127.5 |